**Bond lengths and angles (calculated, isolated molecules, atoms numbered as in the SMILES, hydrogens last)**

N#C/C=C/C=C/C=C/c1ccco1

bond,length (Å)
N1#C2,1.159
C2-C3,1.425
C3=C4,1.348
C4-C5,1.439
C5=C6,1.351
C6-C7,1.438
C7=C8,1.349
C8-C9,1.435
C9:C10,1.366
C10:C11,1.427
C11:C12,1.356
C12:O13,1.358
O13:C9,1.364

angle,value (degrees)
N1-C2-C3,179.1
C2-C3-C4,122.1
C3-C4-C5,123.2
C4-C5-C6,122.9
C5-C6-C7,123.6
C6-C7-C8,122.9
C7-C8-C9,124.7
C8-C9-C10,131.9
C8-C9-O13,118.3
C10-C9-O13,109.8
C9-C10-C11,106.5
C10-C11-C12,105.9
C11-C12-O13,110.9
C12-O13-C9,106.9

COC(=O)[C@]1(/N=C/c2nnn[nH]2)CCCO1

bond,length (Å)
C1-O2,1.434
O2-C3,1.331
C3=O4,1.203
C3-C5,1.533
C5-N6,1.452
N6=C7,1.270
C7-C8,1.456
C8:N9,1.316
N9:N10,1.359
N10:N11,1.293
N11:N12,1.338
C5-C13,1.525
C13-C14,1.524
C14-C15,1.518
C15-O16,1.439
O16-C5,1.417
N12:C8,1.340

angle,value (degrees)
C1-O2-C3,114.4
O2-C3-O4,124.7
O2-C3-C5,111.0
O4-C3-C5,124.3
C3-C5-N6,108.1
C3-C5-C13,113.1
C3-C5-O16,106.2
N6-C5-C13,109.6
N6-C5-O16,113.9
C13-C5-O16,106.1
C5-N6-C7,118.2
N6-C7-C8,118.3
C7-C8-N9,127.2
C7-C8-N12,124.5

COC/C=N/C(=O)Cc1ccco1

bond,length (Å)
C1-O2,1.416
O2-C3,1.408
C3-C4,1.500
C4=N5,1.270
N5-C6,1.408
C6=O7,1.206
C6-C8,1.518
C8-C9,1.484
C9:C10,1.356
C10:C11,1.433
C11:C12,1.354
C12:O13,1.362
O13:C9,1.365

angle,value (degrees)
C1-O2-C3,111.7
O2-C3-C4,111.5
C3-C4-N5,121.6
C4-N5-C6,118.2
N5-C6-O7,123.0
N5-C6-C8,113.6
O7-C6-C8,123.3
C6-C8-C9,112.6
C8-C9-C10,134.0
C8-C9-O13,115.9
C10-C9-O13,110.1
C9-C10-C11,106.4
C10-C11-C12,106.0
C11-C12-O13,110.5

COC/C=N\C(=O)Cc1ccco1

bond,length (Å)
C1-O2,1.411
O2-C3,1.406
C3-C4,1.500
C4=N5,1.268
N5-C6,1.403
C6=O7,1.207
C6-C8,1.522
C8-C9,1.486
C9:C10,1.357
C10:C11,1.432
C11:C12,1.354
C12:O13,1.361
O13:C9,1.365

angle,value (degrees)
C1-O2-C3,111.2
O2-C3-C4,107.3
C3-C4-N5,126.3
C4-N5-C6,120.9
N5-C6-O7,123.0
N5-C6-C8,113.4
O7-C6-C8,123.5
C6-C8-C9,110.5
C8-C9-C10,133.6
C8-C9-O13,116.1
C10-C9-O13,110.1
C9-C10-C11,106.4
C10-C11-C12,106.0
C11-C12-O13,110.6

CC(=O)Nc1cc(C#N)ccc1OCc1ccccc1

bond,length (Å)
C1-C2,1.509
C2=O3,1.214
C2-N4,1.372
N4-C5,1.396
C5:C6,1.387
C6:C7,1.401
C7-C8,1.434
C8#N9,1.158
C7:C10,1.389
C10:C11,1.392
C11:C12,1.386
C12-O13,1.360
O13-C14,1.430
C14-C15,1.496
C15:C16,1.393
C16:C17,1.390
C17:C18,1.391
C18:C19,1.391
C19:C20,1.390
C12:C5,1.411
C20:C15,1.393

angle,value (degrees)
C1-C2-O3,122.5
C1-C2-N4,113.9
O3-C2-N4,123.6
C2-N4-C5,127.8
N4-C5-C6,124.8
N4-C5-C12,115.8
C6-C5-C12,119.4
C5-C6-C7,119.4
C6-C7-C8,119.4
C6-C7-C10,121.1
C8-C7-C10,119.5
C7-C8-N9,179.2
C7-C10-C11,119.7
C10-C11-C12,119.7

C=CC[C@H](Br)CO

bond,length (Å)
C1=C2,1.332
C2-C3,1.500
C3-C4,1.522
C4-Br5,1.965
C4-C6,1.518
C6-O7,1.410

angle,value (degrees)
C1-C2-C3,123.9
C2-C3-C4,110.8
C3-C4-Br5,109.1
C3-C4-C6,114.0
Br5-C4-C6,108.0
C4-C6-O7,113.0